Conformers of N#C[C@@]1(C(=O)Oc2cnccn2)CC[C@@](O)(NO)CS1 (calculated, gas phase, atoms numbered as in the SMILES, hydrogens last, ±0.4 kJ/mol)

conformer: shape | relative energy (kJ/mol)
1: C2-C3-C4-O5 131°; C3-C4-O6-C7 175°; C4-O6-C7-C8 110°; C14-C15-O16-H28 -77°; C14-C15-N17-O18 -66°; C2 on C3 axial; C4 on C3 equatorial; O16 on C15 axial; N17 on C15 equatorial; hydrogen bond O18-H···O16 2.19 Å | 0.00
2: C2-C3-C4-O5 37°; C3-C4-O6-C7 178°; C4-O6-C7-C8 112°; C14-C15-O16-H28 70°; C14-C15-N17-O18 -70°; C2 on C3 axial; C4 on C3 equatorial; O16 on C15 axial; N17 on C15 equatorial | 0.14
3: C2-C3-C4-O5 130°; C3-C4-O6-C7 178°; C4-O6-C7-C8 110°; C14-C15-O16-H28 -180°; C14-C15-N17-O18 54°; C2 on C3 axial; C4 on C3 equatorial; O16 on C15 axial; N17 on C15 equatorial | 0.70
4: C2-C3-C4-O5 8°; C3-C4-O6-C7 -171°; C4-O6-C7-C8 -111°; C14-C15-O16-H28 -179°; C14-C15-N17-O18 54°; C2 on C3 axial; C4 on C3 equatorial; O16 on C15 axial; N17 on C15 equatorial | 3.07
5: C2-C3-C4-O5 128°; C3-C4-O6-C7 -179°; C4-O6-C7-C8 -67°; C14-C15-O16-H28 168°; C14-C15-N17-O18 -174° | 3.94